## Calculated electron affinities of radicals (gas phase, 298.15 K, machine-learned potential, ±3 kJ/mol)

radical	anion	electron affinity (kJ/mol)
Cc1c([N]O)sc(S(C)(=O)=O)c1C=NO	Cc1c([N-]O)sc(S(C)(=O)=O)c1C=NO	225.6
Cc1c(N[O])sc(S(C)(=O)=O)c1C=NO	Cc1c(N[O-])sc(S(C)(=O)=O)c1C=NO	204.9
[CH2]S(=O)(=O)c1sc(NO)c(C)c1C=NO	[CH2-]S(=O)(=O)c1sc(NO)c(C)c1C=NO	253.5
Cc1c(NO)sc(S(C)(=O)=O)c1C=N[O]	Cc1c(NO)sc(S(C)(=O)=O)c1C=N[O-]	234.4